**Electron affinities of radicals, computed (isolated molecules, 298.15 K, ±2 kJ/mol)**

radical: anion | electron affinity (kJ/mol)
CCc1ccnc([N]C(C)=O)n1: CCc1ccnc([N-]C(C)=O)n1 | 288.9
[CH2]C(=O)Nc1nccc(CC)n1: [CH2-]C(=O)Nc1nccc(CC)n1 | 188.4